Electron affinities of radicals, calculated (gas phase, 298.15 K, ±2 kJ/mol)

radical                    anion                       electron affinity (kJ/mol)
COC(=O)CSSCC[NH]           COC(=O)CSSCC[NH-]           132.3
COC(=O)[CH]SSC             COC(=O)[CH-]SSC             218.9
CCSS[CH]C(=O)O             CCSS[CH-]C(=O)O             230.6
COC(=O)[CH]SSCCN           COC(=O)[CH-]SSCCN           235.7
COC(=O)[CH]SSCc1ccc(F)cc1  COC(=O)[CH-]SSCc1ccc(F)cc1  242.3
COC(=O)[CH]SSCF            COC(=O)[CH-]SSCF            242.7
COCCSSCB([O])O             COCCSSCB([O-])O             341.1
CCSSCC([O])=O              CCSSCC(=O)[O-]              366.6